Calculated enthalpies of isomers (gas phase, 298.15 K, from a machine-learned potential, ±0.2 kcal/mol)

C6H7ClO:

isomer: ΔH relative to the lowest isomer listed (kcal/mol)
- C#C[C@H]1C[C@H](Cl)CO1: 0.0
- C#C[C@H]1C[C@@H](Cl)CO1: 0.6

C6H7BrO:

- C=C(Br)/C=C/[C@H]1CO1: 0.0
- C=C(Br)/C=C\[C@H]1CO1: 3.4

C7H13N5O5S:

- CS(=O)(=O)[C@H](O)C[C@@H](CO)O/N=C\c1nnn[nH]1: 0.0
- CS(=O)(=O)[C@H](O)C[C@H](CO)O/N=C\c1nnn[nH]1: 1.4
- CS(=O)(=O)[C@H](O)C[C@H](CO)O/N=C/c1nnn[nH]1: 3.0
- CS(=O)(=O)[C@H](O)C[C@@H](CO)O/N=C/c1nnn[nH]1: 3.9

C6H11NOS:

- CS/N=C/C=C/CCO: 0.0
- CS/N=C\C=C\CCO: 0.9
- CS/N=C/C=C\CCO: 1.6
- CS/N=C\C=C/CCO: 3.4

C10H8F2N2O2:

- O=[N+]([O-])c1ccc(/N=C/C=C/C(F)F)cc1: 0.0
- O=[N+]([O-])c1ccc(/N=C\C=C\C(F)F)cc1: 1.5
- O=[N+]([O-])c1ccc(/N=C/C=C\C(F)F)cc1: 1.7
- O=[N+]([O-])c1ccc(/N=C\C=C/C(F)F)cc1: 4.1

C7H10N2O2:

- CN(C)[C@H]1C[C@H](C#N)OC1=O: 0.0
- CN(C)[C@H]1C[C@@H](C#N)OC1=O: 0.5